Tautomers (computed, gas phase, 298.15 K, ±1.2 to 4 kJ/mol):

| tautomer A | tautomer B | ΔH (A to B) (kJ/mol) | ΔG (A to B) (kJ/mol) |
| --- | --- | --- | --- |
| CC(Br)C(=O)O | CC(Br)=C(O)O | 91 | 90 |
| CN(C)C#Cc1cc(N)sn1 | CN(C)C#Cc1cc(=N)s[nH]1 | 60 | 60 |
| CN(C)C#Cc1cc(N)sn1 | CN(C)C#CC1=NSC(=N)C1 | 43 | 42 |
| CC(=O)c1coc(C(F)(F)F)n1 | C=C(O)c1coc(C(F)(F)F)n1 | 44 | 46 |
| O=C(O)CCOC(=O)O | O=C(O)OCC=C(O)O | 73 | 78 |
| CCc1cnc(C#N)cn1 | CC=C1C=NC(C#N)=CN1 | 69 | 67 |
| CN(C)CC(=O)OCC(N)=O | CN(C)C=C(O)OCC(=N)O | 145 | 144 |
| CN(C)CC(=O)OCC(N)=O | CN(C)CC(=O)OCC(=N)O | 57 | 55 |
| CN(C)CC(=O)OCC(N)=O | CN(C)C=C(O)OCC(N)=O | 89 | 86 |
| CN(C)CC(=O)OCC(N)=O | CN(C)C=C(O)OC=C(N)O | 194 | 194 |
| C#CC1CCC(=O)CC1 | C#CC1CC=C(O)CC1 | 40 | 39 |
| NC(=O)C(Cl)(CCCO)C(F)(C#CBr)S(=O)(=O)c1onnc1O | N=C(O)C(Cl)(CCCO)C(F)(C#CBr)S(=O)(=O)c1onnc1O | 64 | 60 |